Enthalpies of homolysis (calculated, gas phase, 298.15 K, from a machine-learned potential, ±0.019 eV)

NC(O)CC1CCC1:

bond: radicals formed, enthalpy of homolysis (eV)
C-C: N[CH]O + [CH2]C1CCC1, 3.717
C-N: [NH2] + O[CH]CC1CCC1, 3.847
C-C: [CH2]C(N)O + [CH]1CCC1, 3.947
C-H: N[C](O)CC1CCC1 + [H], 4.093
C-O: N[CH]CC1CCC1 + [OH], 4.096
C-H: NC(O)C[C]1CCC1 + [H], 4.228
C-H: NC(O)[CH]C1CCC1 + [H], 4.318
C-H: NC(O)CC1C[CH]C1 + [H], 4.347
C-H: NC(O)CC1[CH]CC1 + [H], 4.366
N-H: [NH]C(O)CC1CCC1 + [H], 4.404
O-H: NC([O])CC1CCC1 + [H], 4.586

Clc1c[nH]cn1:

N-H: ClC1=C[N]C=N1 + [H], 4.031
C-Cl: [Cl] + [c]1c[nH]cn1, 4.332
C-H: Clc1c[nH][c]n1 + [H], 5.098
C-H: Clc1[c][nH]cn1 + [H], 5.294

FC1C=CCC=C1:

C-H: F[C]1C=CCC=C1 + [H], 3.311
C-H: FC1C=C[CH]C=C1 + [H], 3.324
C-F: [F] + [CH]1C=CCC=C1, 3.886
C-H: FC1C=[C]CC=C1 + [H], 4.776
C-H: FC1[C]=CCC=C1 + [H], 4.839

COC(=O)C(N)F:

C-H: COC(=O)[C](N)F + [H], 3.837
C-N: COC(=O)[CH]F + [NH2], 3.849
C-C: CO[C]=O + N[CH]F, 3.905
C-O: [CH3] + NC(F)C([O])=O, 3.923
C-F: COC(=O)[CH]N + [F], 4.250
C-H: [CH2]OC(=O)C(N)F + [H], 4.340
C-O: C[O] + NC(F)[C]=O, 4.374
N-H: COC(=O)C([NH])F + [H], 4.599